**Reaction enthalpies from bond strengths, calculated (gas phase, 298.15 K, bond dissociation enthalpies in kJ/mol, ±3 kJ/mol)**

CC(C)(C)c1cccc(C(=O)NCCl)c1 + ammonia (N) → NNCCl + CC(C)(C)c1cccc(C=O)c1: ΔH 179.1 kJ/mol
  broken: N-C in CC(C)(C)c1cccc(C(=O)NCCl)c1 399.4, N-H in ammonia (N) 448.6
  formed: N-N in NNCCl 288.1, C-H in CC(C)(C)c1cccc(C=O)c1 380.8

CC(C)(C)c1cccc(C(=O)NCF)c1 + hydrogen peroxide (OO) → O=C(O)NCF + CC(C)(C)c1cccc(O)c1: ΔH -291.0 kJ/mol
  broken: C-C in CC(C)(C)c1cccc(C(=O)NCF)c1 426.7, O-O in hydrogen peroxide (OO) 209.5
  formed: C-O in O=C(O)NCF 461.9, C-O in CC(C)(C)c1cccc(O)c1 465.3

CC(C)CNC(=O)c1cccc(C#N)c1 + chlorine (ClCl) → CC(C)Cl + N#Cc1cccc(C(=O)NCCl)c1: ΔH -93.4 kJ/mol
  broken: C-C in CC(C)CNC(=O)c1cccc(C#N)c1 344.1, Cl-Cl in chlorine (ClCl) 242.0
  formed: C-Cl in CC(C)Cl 356.8, C-Cl in N#Cc1cccc(C(=O)NCCl)c1 322.7

CC(C)CNC(=O)c1cccc(C(F)(F)F)c1 + chloromethane (CCl) → CC(C)(C)CNC(=O)c1cccc(C(F)(F)F)c1 + hydrogen chloride (Cl): ΔH -42.6 kJ/mol
  broken: C-H in CC(C)CNC(=O)c1cccc(C(F)(F)F)c1 407.9, C-Cl in chloromethane (CCl) 349.7
  formed: C-C in CC(C)(C)CNC(=O)c1cccc(C(F)(F)F)c1 369.1, H-Cl in hydrogen chloride (Cl) 431.1

CC(C)CNC(=O)c1cccc(F)c1 + ammonia (N) → CC(C)CN + NC(=O)c1cccc(F)c1: ΔH 27.8 kJ/mol
  broken: C-N in CC(C)CNC(=O)c1cccc(F)c1 400.2, N-H in ammonia (N) 448.6
  formed: C-N in CC(C)CN 358.1, N-H in NC(=O)c1cccc(F)c1 462.9

CC(C)CNC(=O)c1cccc(N(C)C)c1 + hydrogen sulfide (S) → CN(C)c1cccc(S)c1 + CC(C)CNC=O: ΔH 44.7 kJ/mol
  broken: C-C in CC(C)CNC(=O)c1cccc(N(C)C)c1 424.8, S-H in hydrogen sulfide (S) 380.5
  formed: C-S in CN(C)c1cccc(S)c1 366.7, C-H in CC(C)CNC=O 393.9